# Calculated conformers (isolated molecules, atoms numbered as in the SMILES, hydrogens last, machine-learned potential, ±0.1 kcal/mol)

## CC(C)(C)c1cccc(/C=C/c2ccncc2)c1

conformer: shape | relative energy (kcal/mol)
1: C1-C2-C5-C6 60°; C8-C9-C10-C11 -167°; C10-C11-C12-C13 -168° | 0.00
2: C1-C2-C5-C6 1°; C8-C9-C10-C11 1°; C10-C11-C12-C13 2° | 0.02
3: C1-C2-C5-C6 -180°; C8-C9-C10-C11 -1°; C10-C11-C12-C13 177° | 0.06
4: C1-C2-C5-C6 -2°; C8-C9-C10-C11 165°; C10-C11-C12-C13 170° | 0.15

## CC(C)(C)c1cccc(/C=C\c2ccncc2)c1

1: C1-C2-C5-C6 -1°; C8-C9-C10-C11 140°; C10-C11-C12-C13 -44° | 0.00
2: C1-C2-C5-C6 179°; C8-C9-C10-C11 144°; C10-C11-C12-C13 138° | 0.10
3: C1-C2-C5-C6 59°; C8-C9-C10-C11 -146°; C10-C11-C12-C13 47° | 0.11
4: C1-C2-C5-C6 1°; C8-C9-C10-C11 43°; C10-C11-C12-C13 37° | 1.00
5: C1-C2-C5-C6 -60°; C8-C9-C10-C11 -44°; C10-C11-C12-C13 146° | 1.02

## COc1ccc2cccc(C#N)c2c1

1: C1-O2-C3-C4 180° | 0.00
2: C1-O2-C3-C4 -1° | 2.49